**Enthalpies of isomers, calculated (isolated molecules, 298.15 K)**

C10H18O3 (±0.01 eV)

isomer	enthalpy above the lowest of these (eV)
COC(=O)[C@H]1C[C@H](C(C)(C)C)CO1	0.000
COC(=O)[C@H]1C[C@@H](C(C)(C)C)CO1	0.001

C12H9F3N4O3 (±0.04 eV)

isomer	enthalpy above the lowest of these (eV)
C=C[C@H](N)c1nnc(OC(=O)c2cncc(C(F)(F)F)c2)o1	0.358
C#Cc1nnc(OCc2cc(NN)ccc2OC(F)(F)F)o1	2.691
CC(=O)Nc1cc(/C=C/C(F)(F)F)nc(Oc2ccno2)n1	0.000